Computed reaction energies (isolated molecules, 298.15 K, from a machine-learned potential, ±3 kJ/mol):

reaction,heat of reaction (kJ/mol),Gibbs energy of reaction (kJ/mol)
CC(=O)Nc1c[nH]c2cc(C=O)ccc12 + chlorine (ClCl) = O=Cc1ccc2c(NC(=O)CCl)c[nH]c2c1 + hydrogen chloride (Cl),-113,-108
CS(=O)(=O)CC(=O)C(=O)CCC(=O)O = CCC(=O)C(=O)CS(C)(=O)=O + carbon dioxide (O=C=O),-27,-76
CCC(C)OC(=O)CNC(C)=O + chlorine (ClCl) = CC(=O)NCC(=O)OC(C)CCCl + hydrogen chloride (Cl),-119,-115
CC(=O)Oc1ccc2ccc(O)nc2c1 + nitric acid (O[N+](=O)[O-]) = CC(=O)Oc1ccc2cc([N+](=O)[O-])c(O)nc2c1 + water (O),-109,-101
NC(C(=O)OCBr)c1ccccc1 + chlorine (ClCl) = NC(C(=O)OC(Cl)Br)c1ccccc1 + hydrogen chloride (Cl),-103,-100
C#CC=CC(=O)OCC(C)C + hydrogen chloride (Cl) = C#CC(Cl)CC(=O)OCC(C)C,-36,10
NS(=O)(=O)c1cn[nH]c1 + nitric acid (O[N+](=O)[O-]) = NS(=O)(=O)c1c[nH]nc1[N+](=O)[O-] + water (O),-101,-91
O=CC1CC2SCCC2(S(=O)(=O)c2nccc3ncncc23)CO1 + nitric acid (O[N+](=O)[O-]) = O=CC1CC2SCCC2(S(=O)(=O)c2nccc3ncnc([N+](=O)[O-])c23)CO1 + water (O),-63,-57